# Computed reaction enthalpies from bond strengths (isolated molecules, 298.15 K, bond dissociation enthalpies in kcal/mol, ±0.5 kcal/mol)

NCC(O)C[N+](=O)[O-] + N -> NCC(N)C[N+](=O)[O-] + O; broken C-O in NCC(O)C[N+](=O)[O-] 97.0, N-H in N 107.2; formed C-N in NCC(N)C[N+](=O)[O-] 87.1, O-H in O 118.6; ΔH 204.2 - 205.7 = -1.5 kcal/mol

CSc1ccc(C(C)(C)C)o1 + Cl -> CC(C)(C)Cl + CSc1ccco1; broken C-C in CSc1ccc(C(C)(C)C)o1 109.3, Cl-H in Cl 103.0; formed C-Cl in CC(C)(C)Cl 85.4, C-H in CSc1ccco1 119.1; ΔH 212.3 - 204.5 = 7.8 kcal/mol